## Conformers of C=C[C@H](O)/C=C\C(=O)C(=O)OC, computed (isolated molecules, atoms numbered as in the SMILES, hydrogens last, from a machine-learned potential, ±0.1 kcal/mol)

conformer	shape	energy above the lowest (kcal/mol)
1	C1-C2-C3-O4 10°; C2-C3-O4-H17 60°; C2-C3-C5-C6 -85°; C5-C6-C7-O8 13°; C6-C7-C9-O10 -9°	0.00
2	C1-C2-C3-O4 -3°; C2-C3-O4-H17 165°; C2-C3-C5-C6 -165°; C5-C6-C7-O8 -17°; C6-C7-C9-O10 2°; hydrogen bond O4-H···O8 2.02 Å	0.13
3	C1-C2-C3-O4 -124°; C2-C3-O4-H17 56°; C2-C3-C5-C6 -87°; C5-C6-C7-O8 6°; C6-C7-C9-O10 -4°	0.34
4	C1-C2-C3-O4 -126°; C2-C3-O4-H17 56°; C2-C3-C5-C6 -90°; C5-C6-C7-O8 10°; C6-C7-C9-O10 -8°	0.37
5	C1-C2-C3-O4 124°; C2-C3-O4-H17 -65°; C2-C3-C5-C6 91°; C5-C6-C7-O8 -6°; C6-C7-C9-O10 4°; hydrogen bond O4-H···O8 1.83 Å	1.23